**Reaction enthalpies from bond strengths, computed (gas phase, 298.15 K, bond dissociation enthalpies in kcal/mol, ±0.6 kcal/mol)**

CC(CC(C)(C)C)c1ccccc1 + [H][H] -> CC(C)(C)CCc1ccccc1 + C
Broken: C-C in CC(CC(C)(C)C)c1ccccc1 75.1, H-H in [H][H] 104.1
Formed: C-H in CC(C)(C)CCc1ccccc1 87.0, C-H in C 104.7
ΔH = 179.2 - 191.7 = -12.5 kcal/mol